Relaxed molecules, calculated positions (bohr). Atoms in the order of the SMILES, hydrogens last

16
C7H6O3
O -3.650 5.892 1.297
C -3.287 3.862 2.258
C -0.710 2.626 2.374
C -0.948 -0.172 1.838
O -2.335 -1.500 3.104
C 0.479 -1.244 -0.270
C 0.575 -3.646 -1.199
C 2.285 -3.582 -3.270
C 3.098 -1.151 -3.444
O 2.025 0.304 -1.641
H -4.830 2.773 3.135
H 0.585 3.602 1.122
H -0.049 2.796 4.324
H -0.465 -5.228 -0.461
H 2.840 -5.123 -4.472
H 4.383 -0.204 -4.699

Bonds of each atom but hydrogen, with their lengths:
O1: C2 2.275
C2: O1 2.275, C3 2.860, H11 2.082
C3: C2 2.860, C4 2.859, H12 2.049, H13 2.066
C4: C3 2.859, O5 2.300, C6 2.762
O5: C4 2.300
C6: C4 2.762, C7 2.577, O10 2.582
C7: C6 2.577, C8 2.686, H14 2.032
C8: C7 2.686, C9 2.569, H15 2.032
C9: C8 2.569, O10 2.553, H16 2.031
O10: C6 2.582, C9 2.553

Double bonds: O1=C2, C4=O5
Aromatic bonds: C6:C7, C6:O10, C7:C8, C8:C9, C9:O10

SMILES: O=CCC(=O)c1ccco1


21
C7H11BrSSi
C -3.194 2.619 -1.246
Si -1.011 1.134 1.088
C -2.814 -0.662 3.525
C 0.994 3.574 2.653
C 1.057 -1.094 -0.699
C 1.054 -1.585 -3.254
C 2.870 -3.399 -4.039
C 4.243 -4.272 -2.038
Br 6.833 -6.666 -2.133
S 3.339 -2.910 0.755
H -2.156 3.666 -2.686
H -4.358 1.203 -2.191
H -4.459 3.942 -0.298
H -4.001 -2.105 2.659
H -1.537 -1.603 4.842
H -4.030 0.597 4.617
H 2.092 4.630 1.266
H -0.162 4.912 3.713
H 2.320 2.704 3.972
H -0.228 -0.660 -4.547
H 3.153 -4.026 -5.957

Bonds of each atom but hydrogen, with their lengths:
C1: Si2 3.524, H11 2.061, H12 2.062, H13 2.061
Si2: C1 3.524, C3 3.524, C4 3.525, C5 3.526
C3: Si2 3.524, H14 2.059, H15 2.062, H16 2.063
C4: Si2 3.525, H17 2.060, H18 2.062, H19 2.063
C5: Si2 3.526, C6 2.602, S10 3.259
C6: C5 2.602, C7 2.684, H20 2.042
C7: C6 2.684, C8 2.579, H21 2.038
C8: C7 2.579, Br9 3.528, S10 3.236
Br9: C8 3.528
S10: C5 3.259, C8 3.236

Aromatic bonds: C5:C6, C5:S10, C6:C7, C7:C8, C8:S10

SMILES: C[Si](C)(C)c1ccc(Br)s1


22
C8H11NO2
C 0.092 -2.450 7.321
C -0.705 -3.073 4.672
O -1.787 -5.008 4.094
C -0.116 -1.192 2.682
C -0.565 -1.188 0.160
C 0.466 1.154 -0.668
C 0.534 2.226 -3.282
C 2.035 0.503 -5.043
C -2.143 2.646 -4.273
N 1.444 2.420 1.226
O 1.084 0.943 3.369
H -0.788 -0.690 7.923
H 2.129 -2.156 7.389
H -0.451 -3.986 8.566
H -1.493 -2.638 -0.918
H 1.492 4.047 -3.141
H 2.141 1.326 -6.925
H 3.952 0.214 -4.348
H 1.128 -1.340 -5.204
H -3.157 0.855 -4.417
H -3.210 3.890 -3.031
H -2.082 3.491 -6.149

Bonds of each atom but hydrogen, with their lengths:
C1: C2 2.836, H12 2.058, H13 2.059, H14 2.050
C2: C1 2.836, O3 2.291, C4 2.801
O3: C2 2.291
C4: C2 2.801, C5 2.562, O11 2.544
C5: C4 2.562, C6 2.690, H15 2.031
C6: C5 2.690, C7 2.826, N10 2.479
C7: C6 2.826, C8 2.885, C9 2.885, H16 2.062
C8: C7 2.885, H17 2.057, H18 2.059, H19 2.060
C9: C7 2.885, H20 2.063, H21 2.056, H22 2.058
N10: C6 2.479, O11 2.627
O11: C4 2.544, N10 2.627

Double bond: C2=O3
Aromatic bonds: C4:C5, C4:O11, C5:C6, C6:N10, N10:O11

SMILES: CC(=O)c1cc(C(C)C)no1


24
C8H13NO2
C -6.576 0.788 2.879
C -4.578 1.386 1.966
C -2.113 2.065 0.887
N -0.006 1.113 2.361
C 0.782 2.655 4.484
C 1.100 -1.176 1.973
O 2.923 -1.883 3.201
C 0.029 -2.882 -0.069
C 1.579 -2.710 -2.470
O 1.231 -0.286 -3.535
C 2.741 0.053 -5.704
H -8.339 0.270 3.685
H -1.962 1.403 -1.051
H -1.949 4.118 0.818
H 2.268 1.664 5.484
H 1.491 4.473 3.823
H -0.816 2.979 5.747
H 0.202 -4.791 0.677
H -1.955 -2.533 -0.478
H 3.579 -3.017 -2.031
H 0.979 -4.165 -3.816
H 4.746 -0.127 -5.243
H 2.375 1.940 -6.421
H 2.267 -1.333 -7.163

Bonds of each atom but hydrogen, with their lengths:
C1: C2 2.277, H12 2.007
C2: C1 2.277, C3 2.775
C3: C2 2.775, N4 2.742, H13 2.054, H14 2.061
N4: C3 2.742, C5 2.740, C6 2.572
C5: N4 2.740, H15 2.047, H16 2.060, H17 2.062
C6: N4 2.572, O7 2.309, C8 2.868
O7: C6 2.309
C8: C6 2.868, C9 2.863, H18 2.057, H19 2.056
C9: C8 2.863, O10 2.670, H20 2.070, H21 2.071
O10: C9 2.670, C11 2.665
C11: O10 2.665, H22 2.065, H23 2.052, H24 2.067

Double bond: C6=O7
Triple bond: C1#C2

SMILES: C#CCN(C)C(=O)CCOC